**Calculated heats of reaction (gas phase, 298.15 K, ±0.8 kcal/mol)**

reaction: ΔH (kcal/mol), ΔG (kcal/mol), log10 K
CC(=O)Cc1cc(C(F)F)on1 + ClCl -> O=C(CCl)Cc1cc(C(F)F)on1 + Cl: -23.7, -22.8, 16.7
CC(=O)Cc1cc(C(F)F)on1 + O[N+](=O)[O-] -> CC(=O)Cc1noc(C(F)F)c1[N+](=O)[O-] + O: -23.3, -21.3, 15.6